Conformers, computed (isolated molecules, atoms numbered as in the SMILES, hydrogens last, machine-learned potential, ±0.4 kJ/mol)

**CC(=O)N[C@@]1(S)[C@H](C#N)N[C@@](Nc2ccccc2)(C(F)F)[C@@H]1N**

{"conformer": "1", "shape": "C1-C2-N4-C5 -171°; C2-N4-C5-S6 95°; N4-C5-S6-H28 -172°; N10-C11-N12-C13 73°; C11-N12-C13-C14 -35°; hydrogen bond N12-H···N23 2.05 Å; hydrogen bond N23-H···O3 2.16 Å", "delta_e_kj_per_mol": 0.00}
{"conformer": "2", "shape": "C1-C2-N4-C5 175°; C2-N4-C5-S6 -174°; N4-C5-S6-H28 -95°; N10-C11-N12-C13 43°; C11-N12-C13-C14 -170°", "delta_e_kj_per_mol": 1.87}
{"conformer": "3", "shape": "C1-C2-N4-C5 -180°; C2-N4-C5-S6 179°; N4-C5-S6-H28 75°; N10-C11-N12-C13 21°; C11-N12-C13-C14 39°; hydrogen bond N12-H···N23 2.08 Å", "delta_e_kj_per_mol": 4.85}
{"conformer": "4", "shape": "C1-C2-N4-C5 172°; C2-N4-C5-S6 178°; N4-C5-S6-H28 161°; N10-C11-N12-C13 8°; C11-N12-C13-C14 -132°; hydrogen bond N12-H···N23 2.09 Å", "delta_e_kj_per_mol": 6.49}
{"conformer": "5", "shape": "C1-C2-N4-C5 173°; C2-N4-C5-S6 -59°; N4-C5-S6-H28 54°; N10-C11-N12-C13 68°; C11-N12-C13-C14 -28°", "delta_e_kj_per_mol": 8.39}

**CC(=O)N[C@@]1(S)[C@H](C#N)N[C@](Nc2ccccc2)(C(F)F)[C@@H]1N**

{"conformer": "1", "shape": "C1-C2-N4-C5 -170°; C2-N4-C5-S6 69°; N4-C5-S6-H28 -69°; N10-C11-N12-C13 -177°; C11-N12-C13-C14 165°; hydrogen bond N23-H···O3 2.14 Å", "delta_e_kj_per_mol": 0.00}
{"conformer": "2", "shape": "C1-C2-N4-C5 -168°; C2-N4-C5-S6 79°; N4-C5-S6-H28 -177°; N10-C11-N12-C13 -176°; C11-N12-C13-C14 163°; hydrogen bond N23-H···O3 2.09 Å", "delta_e_kj_per_mol": 7.50}
{"conformer": "3", "shape": "C1-C2-N4-C5 -165°; C2-N4-C5-S6 73°; N4-C5-S6-H28 -108°; N10-C11-N12-C13 -69°; C11-N12-C13-C14 -119°; hydrogen bond N23-H···O3 2.00 Å", "delta_e_kj_per_mol": 13.36}
{"conformer": "4", "shape": "C1-C2-N4-C5 178°; C2-N4-C5-S6 -179°; N4-C5-S6-H28 73°; N10-C11-N12-C13 -73°; C11-N12-C13-C14 49°", "delta_e_kj_per_mol": 17.21}
{"conformer": "5", "shape": "C1-C2-N4-C5 175°; C2-N4-C5-S6 -173°; N4-C5-S6-H28 -98°; N10-C11-N12-C13 175°; C11-N12-C13-C14 159°", "delta_e_kj_per_mol": 22.38}